Conformers, calculated (isolated molecules, atoms numbered as in the SMILES, hydrogens last, ±0.1 kcal/mol)

COC(=O)n1ccc(/C=C\[C@]2(C)CCS[C@H]2B(O)O)n1:

conformer	shape	ΔE (kcal/mol)
1	C1-O2-C3-O4 2°; O2-C3-N5-C6 -179°; C7-C8-C9-C10 -180°; C9-C10-C11-C12 -65°; S15-C16-B17-O18 -158°	0.00
2	C1-O2-C3-O4 0°; O2-C3-N5-C6 0°; C7-C8-C9-C10 180°; C9-C10-C11-C12 -65°; S15-C16-B17-O18 -156°; hydrogen bond O18-H···O4 2.10 Å	2.17
3	C1-O2-C3-O4 0°; O2-C3-N5-C6 179°; C7-C8-C9-C10 0°; C9-C10-C11-C12 -66°; S15-C16-B17-O18 -159°	4.50

COC(=O)n1ccc2c1[C@](CN1CC[C@H](OC)C1)(P(C)C)NCC2:

conformer	shape	ΔE (kcal/mol)
1	C1-O2-C3-O4 -1°; O2-C3-N5-C6 -24°; C9-C10-C11-N12 178°; C10-C11-N12-C13 -134°; C14-C15-O16-C17 77°	0.00
2	C1-O2-C3-O4 -13°; O2-C3-N5-C6 154°; C9-C10-C11-N12 -165°; C10-C11-N12-C13 158°; C14-C15-O16-C17 72°	0.49
3	C1-O2-C3-O4 -1°; O2-C3-N5-C6 -28°; C9-C10-C11-N12 57°; C10-C11-N12-C13 -85°; C14-C15-O16-C17 -53°; hydrogen bond N22-H···N12 2.26 Å	2.15
4	C1-O2-C3-O4 -2°; O2-C3-N5-C6 -27°; C9-C10-C11-N12 176°; C10-C11-N12-C13 151°; C14-C15-O16-C17 -67°	3.01
5	C1-O2-C3-O4 -5°; O2-C3-N5-C6 153°; C9-C10-C11-N12 168°; C10-C11-N12-C13 -145°; C14-C15-O16-C17 79°; hydrogen bond N22-H···N12 2.24 Å	3.12

COC(=O)n1ccc2c1[C@](CN1CC[C@@H](OC)C1)(P(C)C)NCC2:

conformer	shape	ΔE (kcal/mol)
1	C1-O2-C3-O4 -1°; O2-C3-N5-C6 -21°; C9-C10-C11-N12 180°; C10-C11-N12-C13 103°; C14-C15-O16-C17 -175°	0.00
2	C1-O2-C3-O4 -1°; O2-C3-N5-C6 -26°; C9-C10-C11-N12 58°; C10-C11-N12-C13 161°; C14-C15-O16-C17 -177°	0.36
3	C1-O2-C3-O4 -1°; O2-C3-N5-C6 -18°; C9-C10-C11-N12 27°; C10-C11-N12-C13 -165°; C14-C15-O16-C17 -70°	2.07
4	C1-O2-C3-O4 -2°; O2-C3-N5-C6 -22°; C9-C10-C11-N12 60°; C10-C11-N12-C13 160°; C14-C15-O16-C17 -78°	2.14
5	C1-O2-C3-O4 -5°; O2-C3-N5-C6 152°; C9-C10-C11-N12 160°; C10-C11-N12-C13 -147°; C14-C15-O16-C17 -172°; hydrogen bond N22-H···N12 2.17 Å	3.45

COC(=O)n1cccc1NC(=O)[C@@H]1CC[C@H](C(=O)O)CC1:

conformer	shape	ΔE (kcal/mol)
1	C1-O2-C3-O4 0°; O2-C3-N5-C6 -1°; C8-C9-N10-C11 -2°; C9-N10-C11-O12 3°; N10-C11-C13-C14 -164°; hydrogen bond N10-H···O4 1.93 Å	0.00
2	C1-O2-C3-O4 0°; O2-C3-N5-C6 0°; C8-C9-N10-C11 -2°; C9-N10-C11-O12 3°; N10-C11-C13-C14 -139°; hydrogen bond N10-H···O4 1.93 Å	0.68
3	C1-O2-C3-O4 0°; O2-C3-N5-C6 0°; C8-C9-N10-C11 -3°; C9-N10-C11-O12 1°; N10-C11-C13-C14 -177°; C11 on C13 equatorial; C17 on C16 axial; hydrogen bond N10-H···O4 1.92 Å	0.96
4	C1-O2-C3-O4 0°; O2-C3-N5-C6 0°; C8-C9-N10-C11 -3°; C9-N10-C11-O12 3°; N10-C11-C13-C14 -146°; hydrogen bond N10-H···O4 1.93 Å	0.97
5	C1-O2-C3-O4 0°; O2-C3-N5-C6 -1°; C8-C9-N10-C11 1°; C9-N10-C11-O12 -2°; N10-C11-C13-C14 -99°; hydrogen bond N10-H···O4 1.93 Å	1.33

COC(=O)n1cccc1NC(=O)[C@@H]1CC[C@@H](C(=O)O)CC1:

conformer	shape	ΔE (kcal/mol)
1	C1-O2-C3-O4 0°; O2-C3-N5-C6 0°; C8-C9-N10-C11 1°; C9-N10-C11-O12 0°; N10-C11-C13-C14 -113°; C11 on C13 equatorial; C17 on C16 equatorial; hydrogen bond N10-H···O4 1.93 Å	0.00
2	C1-O2-C3-O4 0°; O2-C3-N5-C6 0°; C8-C9-N10-C11 0°; C9-N10-C11-O12 0°; N10-C11-C13-C14 -125°; C11 on C13 equatorial; C17 on C16 equatorial; hydrogen bond N10-H···O4 1.93 Å	0.79
3	C1-O2-C3-O4 0°; O2-C3-N5-C6 0°; C8-C9-N10-C11 1°; C9-N10-C11-O12 -2°; N10-C11-C13-C14 18°; C11 on C13 equatorial; C17 on C16 equatorial; hydrogen bond N10-H···O4 1.92 Å	0.97
4	C1-O2-C3-O4 0°; O2-C3-N5-C6 -1°; C8-C9-N10-C11 1°; C9-N10-C11-O12 0°; N10-C11-C13-C14 63°; C11 on C13 equatorial; C17 on C16 equatorial; hydrogen bond N10-H···O4 1.91 Å	1.14
5	C1-O2-C3-O4 0°; O2-C3-N5-C6 179°; C8-C9-N10-C11 1°; C9-N10-C11-O12 1°; N10-C11-C13-C14 -126°; C11 on C13 equatorial; C17 on C16 equatorial	3.30

COC(=O)n1cccn1:

conformer	shape	ΔE (kcal/mol)
1	C1-O2-C3-O4 0°; O2-C3-N5-C6 180°	0.00
2	C1-O2-C3-O4 0°; O2-C3-N5-C6 0°	1.35
3	C1-O2-C3-O4 152°; O2-C3-N5-C6 169°	7.32